**Vibrations (computed, gas phase, harmonic)**

CC(=O)[C@@H]1CC[C@@H]2N[C@@H](N(C)C)C[C@H]2[C@@H]1Oc1ccnnc1, C16H24N4O2

Frequencies (harmonic, cm-1): 26, 39, 48, 61, 67, 85, 106, 111, 145, 156, 175, 211, 227, 240, 257, 265, 278, 288, 310, 317, 338, 384, 392, 399, 448, 469, 477, 504, 520, 534, 552, 574, 624, 635, 668, 673, 694, 746, 758, 818, 842, 846, 853, 865, 899, 906, 934, 945, 969, 980, 980, 997, 1005, 1032, 1039, 1049, 1058, 1068, 1082, 1092, 1108, 1116, 1120, 1125, 1138, 1147, 1163, 1188, 1191, 1200, 1206, 1211, 1246, 1255, 1271, 1295, 1299, 1305, 1310, 1318, 1331, 1335, 1346, 1365, 1375, 1382, 1390, 1408, 1410, 1415, 1426, 1442, 1446, 1453, 1469, 1476, 1478, 1484, 1488, 1490, 1497, 1500, 1507, 1514, 1524, 1607, 1620, 1772, 2891, 2937, 2946, 3014, 3023, 3037, 3047, 3050, 3059, 3062, 3075, 3078, 3081, 3082, 3107, 3121, 3126, 3128, 3132, 3164, 3187, 3193, 3221, 3543
Zero-point energy: 10.757 eV
Entropy at 298.15 K (vibrations below 60 cm^-1 counted as 60): 618.7 J/(mol K)
Rotational constants (GHz): 0.439, 0.176, 0.143

CC(=O)[C@@H]1CC[C@@H]2N[C@H](N(C)C)C[C@@H]2[C@H]1Oc1ccnnc1, C16H24N4O2

Frequencies (harmonic, cm-1): 29, 34, 40, 53, 55, 68, 80, 123, 144, 165, 182, 195, 215, 220, 243, 250, 264, 283, 316, 338, 374, 390, 399, 411, 450, 460, 507, 524, 539, 550, 565, 572, 596, 626, 664, 678, 712, 761, 789, 822, 848, 867, 869, 883, 897, 917, 932, 933, 942, 980, 989, 997, 1000, 1032, 1042, 1051, 1058, 1061, 1070, 1072, 1097, 1110, 1120, 1128, 1135, 1151, 1172, 1184, 1190, 1204, 1208, 1216, 1235, 1246, 1282, 1297, 1301, 1306, 1318, 1326, 1333, 1336, 1356, 1365, 1375, 1383, 1396, 1396, 1407, 1409, 1418, 1424, 1439, 1455, 1471, 1474, 1478, 1484, 1487, 1491, 1494, 1503, 1512, 1517, 1527, 1608, 1620, 1759, 2950, 2966, 2989, 3009, 3019, 3041, 3046, 3047, 3064, 3072, 3080, 3084, 3090, 3094, 3096, 3116, 3119, 3125, 3136, 3164, 3186, 3191, 3210, 3553
Zero-point energy: 10.769 eV
Entropy at 298.15 K (vibrations below 60 cm^-1 counted as 60): 622.0 J/(mol K)
Rotational constants (GHz): 0.583, 0.159, 0.142